## Acidities (computed, gas phase, 298.15 K, from a machine-learned potential, ±2 kJ/mol)

### NC=CC(C=O)c1ccccc1

| ion formed | atom | deprotonation enthalpy (kJ/mol) |
| --- | --- | --- |
| NC=C[C-](C=O)c1ccccc1 | C | 1427 |
| [NH-]C=CC(C=O)c1ccccc1 | N | 1517 |

### COC(=O)C=CO

| ion formed | atom | deprotonation enthalpy (kJ/mol) |
| --- | --- | --- |
| COC(=O)C=C[O-] | O | 1432 |